Computed geometry and vibrations (isolated molecules, Å, at the energy minimum)

CO/N=C/c1nnn(C(C)(C)C)n1, C7H13N5O

Frequencies (harmonic, cm-1): 21, 55, 73, 84, 141, 153, 201, 210, 224, 270, 287, 294, 318, 332, 359, 395, 406, 484, 489, 566, 601, 724, 767, 834, 862, 950, 950, 956, 962, 978, 1048, 1056, 1064, 1091, 1121, 1184, 1214, 1216, 1236, 1249, 1277, 1298, 1326, 1369, 1406, 1408, 1421, 1438, 1469, 1480, 1491, 1492, 1495, 1506, 1508, 1517, 1529, 1545, 1677, 3045, 3045, 3048, 3056, 3125, 3127, 3129, 3138, 3139, 3146, 3148, 3156, 3160
Zero-point energy: 133.7 kcal/mol
Entropy at 298.15 K (vibrations below 60 cm^-1 counted as 60): 486.3 J/(mol K)
Rotational constants (GHz): 1.888, 0.361, 0.325

26
CO/N=C/c1nnn(C(C)(C)C)n1 C7H13N5O
C -0.13 -0.63 2.68
N 1.13 -0.78 2.82
N -0.99 0.19 -0.59
H -0.55 2.65 -1.54
C 2.83 -1.28 4.24
O 1.43 -1.09 4.13
H 0.98 1.76 -1.46
H 3.02 -1.47 5.29
H -0.42 -1.52 -2.58
C 0.12 -0.58 -2.61
C 0.04 1.86 -2.01
C -2.05 0.68 -2.73
N -0.01 -0.08 0.26
H -0.82 -0.75 3.50
N -2.20 0.15 -0.06
C -0.72 0.54 -2.00
C -0.69 -0.29 1.38
H 0.26 2.15 -3.03
H 3.37 -0.38 3.93
H -2.66 1.47 -2.30
H -1.84 0.93 -3.77
H 0.34 -0.33 -3.65
H 1.05 -0.69 -2.06
N -2.02 -0.15 1.21
H -2.62 -0.25 -2.69
H 3.16 -2.12 3.64

NCC(=O)NCS, C3H8N2OS

Frequencies (harmonic, cm-1): 63, 89, 117, 209, 224, 288, 333, 416, 510, 577, 628, 672, 696, 779, 866, 891, 962, 1067, 1094, 1120, 1181, 1253, 1309, 1329, 1335, 1400, 1465, 1483, 1551, 1667, 1745, 2703, 3048, 3100, 3102, 3164, 3527, 3595, 3614
Zero-point energy: 76.0 kcal/mol
Entropy at 298.15 K (vibrations below 60 cm^-1 counted as 60): 380.4 J/(mol K)
Rotational constants (GHz): 4.289, 1.137, 1.022

15
NCC(=O)NCS C3H8N2OS
H 0.96 -0.90 0.06
C -0.35 0.63 1.54
C 0.14 -0.79 -1.91
H 0.04 1.45 -2.61
O -1.47 0.97 -0.55
H -0.89 -0.86 -2.23
N 0.18 -0.58 -0.49
S 0.96 0.52 -2.89
H 0.66 -1.71 -2.16
N 0.55 -0.34 2.15
H -1.33 0.72 2.02
H 0.03 -1.14 2.49
H 0.11 1.62 1.58
C -0.61 0.36 0.07
H 1.03 0.06 2.94

(4-methylphenyl)cyclobutane, Cc1ccc(C2CCC2)cc1, C11H14

Frequencies (harmonic, cm-1): 15, 43, 92, 111, 209, 236, 312, 363, 375, 414, 523, 531, 600, 652, 726, 730, 789, 813, 830, 851, 900, 925, 936, 946, 965, 983, 1007, 1023, 1040, 1041, 1065, 1116, 1143, 1203, 1203, 1230, 1243, 1253, 1253, 1260, 1271, 1285, 1316, 1337, 1390, 1417, 1447, 1484, 1492, 1497, 1502, 1518, 1557, 1621, 1666, 3037, 3052, 3060, 3063, 3067, 3104, 3115, 3121, 3126, 3134, 3163, 3164, 3179, 3182
Zero-point energy: 137.7 kcal/mol
Entropy at 298.15 K (vibrations below 60 cm^-1 counted as 60): 419.0 J/(mol K)
Rotational constants (GHz): 3.525, 0.556, 0.521

25
Cc1ccc(C2CCC2)cc1 C11H14
C 1.43 -3.88 0.39
C -1.07 3.46 0.12
C 0.49 -0.22 0.87
H 2.31 -3.84 1.03
H -0.91 4.18 0.91
C 0.16 2.70 -0.43
C 0.22 -2.20 -1.05
H 1.71 -4.37 -0.54
C -0.31 -0.93 -1.27
H -0.82 -0.72 -2.20
H 0.65 3.07 -1.32
H -1.23 1.47 -1.54
C -0.74 1.45 -0.56
H -1.62 3.94 -0.69
H -2.76 1.96 0.35
C 1.02 -1.49 1.09
C 0.89 -2.50 0.13
H -1.40 1.80 1.49
H 0.62 0.54 1.63
H 0.69 -4.50 0.88
C -1.69 2.10 0.48
H 1.54 -1.70 2.01
C -0.18 0.08 -0.32
H 0.90 2.55 0.35
H 0.11 -2.96 -1.81

COCCC(C)(C)C, C7H16O

Frequencies (harmonic, cm-1): 41, 76, 131, 139, 230, 237, 267, 281, 295, 313, 336, 380, 412, 487, 498, 767, 801, 940, 950, 954, 960, 995, 996, 1046, 1101, 1102, 1172, 1184, 1218, 1233, 1255, 1294, 1297, 1342, 1346, 1402, 1403, 1428, 1436, 1481, 1488, 1488, 1492, 1496, 1499, 1513, 1514, 1516, 1524, 1534, 2980, 2991, 3013, 3022, 3025, 3027, 3032, 3044, 3077, 3098, 3098, 3102, 3104, 3106, 3109, 3138
Zero-point energy: 139.0 kcal/mol
Entropy at 298.15 K (vibrations below 60 cm^-1 counted as 60): 415.6 J/(mol K)
Rotational constants (GHz): 4.000, 0.908, 0.897

24
COCCC(C)(C)C C7H16O
H -2.92 -0.65 0.01
C -0.88 -0.36 -1.79
H 2.31 3.14 0.22
C -0.80 -0.87 -0.35
H 0.09 -0.03 -2.16
H -1.23 -1.16 -2.45
C 0.88 0.95 0.38
C -0.45 0.27 0.61
H -0.07 -2.84 -0.87
H 0.93 1.39 -0.62
C 0.24 -1.99 -0.27
H -1.23 1.03 0.56
H 0.35 -2.33 0.76
H -0.46 -0.12 1.64
H -2.46 -2.24 -0.61
C -2.16 -1.43 0.05
O 1.02 1.97 1.35
H -2.13 -1.81 1.07
H 1.22 -1.67 -0.63
C 2.24 2.65 1.20
H 3.09 1.97 1.31
H -1.58 0.47 -1.87
H 2.29 3.41 1.98
H 1.71 0.24 0.47

CNc1c(B(O)O)c2c(c(NO)c1C(N)=O)OC[C@@H]2OC, C11H16BN3O6

Frequencies (harmonic, cm-1): 43, 54, 64, 70, 76, 84, 96, 119, 141, 156, 163, 177, 188, 209, 213, 227, 275, 280, 311, 316, 319, 348, 352, 378, 400, 422, 430, 449, 478, 506, 530, 567, 602, 632, 632, 657, 680, 733, 747, 784, 788, 829, 848, 850, 867, 882, 908, 951, 989, 1005, 1040, 1043, 1055, 1072, 1094, 1113, 1116, 1150, 1169, 1172, 1184, 1200, 1219, 1248, 1260, 1271, 1292, 1320, 1340, 1361, 1382, 1396, 1418, 1421, 1450, 1460, 1477, 1481, 1498, 1500, 1502, 1509, 1514, 1515, 1536, 1633, 1637, 1660, 1732, 2996, 3032, 3055, 3058, 3079, 3114, 3138, 3139, 3143, 3444, 3538, 3540, 3567, 3711, 3821, 3847
Zero-point energy: 183.7 kcal/mol
Entropy at 298.15 K (vibrations below 60 cm^-1 counted as 60): 623.8 J/(mol K)
Rotational constants (GHz): 0.398, 0.287, 0.182

37
CNc1c(B(O)O)c2c(c(NO)c1C(N)=O)OC[C@@H]2OC C11H16BN3O6
C -0.04 0.64 3.15
B -2.09 -1.40 -0.45
O 1.34 1.46 -3.61
H -2.08 0.31 -4.17
O 1.06 1.09 2.33
O -2.34 -2.07 -1.60
H 3.82 1.40 1.43
H -3.56 -2.26 0.43
N 2.56 2.09 0.19
C 0.73 0.80 1.05
C -0.83 -0.37 2.31
C -0.40 0.01 0.92
H -2.18 -2.31 3.43
O 3.72 1.27 0.49
C 1.45 1.23 -0.05
H 2.83 2.55 -0.67
H -0.93 -1.75 4.56
H -0.74 -3.31 3.73
N -0.68 -0.30 -2.75
H -1.72 -1.74 -2.28
C -0.88 -0.39 -0.32
H 0.07 -0.23 -3.42
H -0.65 1.51 3.40
H -1.91 -0.28 2.47
N 3.17 0.96 -2.39
O -0.42 -1.71 2.54
H -2.57 0.59 -2.50
C -1.11 -2.29 3.63
H 3.58 0.57 -1.56
C -1.73 0.63 -3.19
H 0.37 0.20 4.05
H -1.37 1.65 -3.26
O -2.88 -1.61 0.64
H 3.74 1.08 -3.21
C -0.17 0.06 -1.46
C 1.01 0.82 -1.32
C 1.83 1.12 -2.54

c1ccc(SC/N=N/[C@@H]2CCCC[C@@H]3SCC[C@H]3C2)cc1, C17H24N2S2

Frequencies (harmonic, cm-1): 10, 37, 42, 48, 64, 74, 90, 104, 127, 172, 198, 218, 234, 253, 274, 296, 306, 319, 343, 370, 397, 405, 416, 439, 467, 480, 505, 516, 528, 600, 622, 634, 702, 709, 710, 720, 756, 760, 774, 820, 845, 855, 876, 889, 918, 927, 934, 958, 966, 975, 985, 987, 1005, 1007, 1016, 1036, 1045, 1059, 1067, 1092, 1097, 1104, 1120, 1130, 1137, 1141, 1151, 1172, 1179, 1198, 1212, 1218, 1231, 1262, 1267, 1271, 1280, 1297, 1301, 1308, 1316, 1327, 1344, 1347, 1359, 1368, 1378, 1383, 1389, 1396, 1405, 1416, 1459, 1473, 1480, 1485, 1490, 1493, 1495, 1497, 1508, 1515, 1588, 1622, 1632, 3022, 3024, 3025, 3026, 3032, 3038, 3038, 3052, 3056, 3060, 3063, 3069, 3072, 3076, 3079, 3090, 3092, 3120, 3133, 3179, 3186, 3194, 3200, 3207
Zero-point energy: 242.1 kcal/mol
Entropy at 298.15 K (vibrations below 60 cm^-1 counted as 60): 610.5 J/(mol K)
Rotational constants (GHz): 0.388, 0.181, 0.147

45
c1ccc(SC/N=N/[C@@H]2CCCC[C@@H]3SCC[C@H]3C2)cc1 C17H24N2S2
N 1.13 2.51 1.11
H 4.09 0.19 -0.13
H -1.90 -1.19 -0.39
H 1.73 -2.16 3.52
C -3.10 1.71 -0.43
H 3.61 -2.24 -0.33
C 2.25 -1.66 2.72
H -2.14 2.28 1.39
H -1.03 0.89 -2.14
C -2.08 1.44 0.70
H 0.02 -0.62 0.91
H -2.67 2.41 -1.15
C 2.64 -2.36 1.58
H 1.58 2.44 3.17
H -4.70 0.73 -1.47
H 2.41 -3.41 1.49
H -0.40 2.01 -0.53
H -2.39 0.56 1.27
S -0.64 -0.90 -3.66
H -3.33 -1.00 -2.66
H 2.18 3.88 2.28
C -1.01 -0.92 -0.95
C -0.11 -0.09 -0.04
C -2.94 -0.02 -2.39
C 2.00 2.80 2.24
H -3.14 0.64 -3.23
C 3.21 0.36 1.81
H -3.94 2.23 0.04
C 3.31 -1.70 0.56
H -3.80 -0.32 -0.42
C -1.43 -0.12 -2.21
H -1.02 -2.96 -1.66
H 2.26 0.23 3.73
H 1.39 -1.25 -2.40
S 3.63 2.08 1.92
H 0.35 -2.59 -0.60
H 0.88 0.01 -0.48
N 0.21 1.74 1.44
H 0.83 -2.73 -3.20
C -3.69 0.49 -1.15
C 2.55 -0.30 2.84
C -0.61 1.32 0.29
C 3.59 -0.34 0.67
C 0.51 -1.85 -2.64
C -0.29 -2.20 -1.40